# Bond lengths and angles, computed (gas phase, atoms numbered as in the SMILES, hydrogens last)

## c1ccc(C[C@@H]2CS[C@@H]3CCCOCC[C@@H]23)cc1

bond,length (Å)
C1:C2,1.390
C2:C3,1.392
C3:C4,1.393
C4-C5,1.504
C5-C6,1.531
C6-C7,1.521
C7-S8,1.804
S8-C9,1.833
C9-C10,1.533
C10-C11,1.527
C11-C12,1.520
C12-O13,1.417
O13-C14,1.418
C14-C15,1.520
C15-C16,1.528
C4:C17,1.396
C17:C18,1.389
C18:C1,1.392
C16-C6,1.536
C16-C9,1.549

angle,value (degrees)
C2-C1-C18,119.6
C1-C2-C3,120.1
C2-C3-C4,120.8
C3-C4-C5,121.4
C3-C4-C17,118.5
C5-C4-C17,120.1
C4-C5-C6,112.3
C5-C6-C7,112.3
C5-C6-C16,112.9
C7-C6-C16,106.5
C6-C7-S8,104.8
C7-S8-C9,92.9
S8-C9-C10,110.2
S8-C9-C16,107.5

## c1ccc(C[C@@H]2CSCO[C@@H]2Oc2nccnn2)cc1

bond,length (Å)
C1:C2,1.392
C2:C3,1.390
C3:C4,1.396
C4-C5,1.505
C5-C6,1.536
C6-C7,1.524
C7-S8,1.807
S8-C9,1.800
C9-O10,1.414
O10-C11,1.394
C11-O12,1.434
O12-C13,1.337
C13:N14,1.330
N14:C15,1.324
C15:C16,1.389
C16:N17,1.331
N17:N18,1.323
C4:C19,1.395
C19:C20,1.392
C20:C1,1.390
C11-C6,1.525
N18:C13,1.337

angle,value (degrees)
C2-C1-C20,119.6
C1-C2-C3,120.1
C2-C3-C4,120.8
C3-C4-C5,120.7
C3-C4-C19,118.6
C5-C4-C19,120.7
C4-C5-C6,113.6
C5-C6-C7,109.9
C5-C6-C11,111.1
C7-C6-C11,112.5
C6-C7-S8,111.3
C7-S8-C9,94.2
S8-C9-O10,113.2
C9-O10-C11,114.6

## c1ccc(CC[C@@]23CCCC[C@@H]2C3)cc1

bond,length (Å)
C1:C2,1.390
C2:C3,1.392
C3:C4,1.393
C4-C5,1.504
C5-C6,1.535
C6-C7,1.512
C7-C8,1.515
C8-C9,1.526
C9-C10,1.523
C10-C11,1.528
C11-C12,1.520
C12-C13,1.509
C4:C14,1.396
C14:C15,1.389
C15:C1,1.392
C12-C7,1.511
C13-C7,1.504

angle,value (degrees)
C2-C1-C15,119.5
C1-C2-C3,120.1
C2-C3-C4,120.9
C3-C4-C5,121.4
C3-C4-C14,118.4
C5-C4-C14,120.2
C4-C5-C6,112.6
C5-C6-C7,115.3
C6-C7-C8,115.3
C6-C7-C12,117.9
C6-C7-C13,116.2
C8-C7-C12,118.5
C8-C7-C13,117.6
C12-C7-C13,60.1